## Computed geometry (isolated molecules, Å, at the energy minimum)

37
C15H20OSi
H 3.42 -2.76 -2.46
C -2.95 2.80 1.02
C 0.99 -0.43 -0.26
C 2.51 -1.15 3.04
C 0.74 -3.46 -0.67
C -0.78 1.46 -0.17
H 1.11 0.55 1.60
C 0.43 -1.62 -3.03
H -3.23 0.99 2.13
O 0.79 1.23 -1.91
H -3.80 4.48 2.04
H 3.54 -1.01 -2.21
H -0.50 3.25 -1.30
Si 1.36 -1.86 -1.44
H -4.55 2.94 2.45
H 0.77 -0.73 -3.56
C 1.37 -0.34 1.03
C -2.16 3.43 0.05
H -4.89 3.71 0.90
H 1.23 -3.71 0.27
C 0.36 0.79 -0.86
H 0.91 -4.28 -1.36
H 0.56 -2.49 -3.67
C -1.56 0.83 0.80
C -4.11 3.52 1.64
C -2.63 1.49 1.38
H -0.65 -1.50 -2.85
H -0.33 -3.40 -0.47
H 3.09 -1.88 3.57
C 2.16 -1.32 1.76
H 3.76 -2.12 -0.85
H 2.21 -0.26 3.59
H -1.33 -0.19 1.09
H -2.40 4.45 -0.24
C 3.19 -1.95 -1.76
H 2.48 -2.21 1.24
C -1.10 2.77 -0.54

Structure: C=C/C=C(/C(=O)c1ccc(C)cc1)[Si](C)(C)C

28
C8H13N3O3S
N 0.35 1.95 0.12
C 0.54 2.25 -1.17
H 0.58 4.15 -2.13
H -1.62 -1.57 -0.87
H -1.59 -3.82 0.13
O 0.39 -3.21 -1.33
N -1.59 4.75 0.10
H 0.12 0.51 2.51
N 0.94 0.99 2.17
C -0.18 3.49 -1.71
C -1.58 -1.68 0.21
C -0.98 4.22 -0.72
H -0.17 2.55 0.73
S 1.52 -1.86 0.73
O -0.85 -0.60 0.78
H -1.00 -3.16 1.66
H 0.88 -4.11 0.48
C 0.43 -0.48 0.23
H -0.82 3.17 -2.53
H 1.74 0.59 2.63
H -2.59 -1.60 0.61
O 1.23 1.60 -1.93
C 0.44 -3.19 0.08
C -0.98 -3.03 0.58
H 1.29 -3.14 -1.66
H 0.38 -0.47 -0.86
C 1.04 0.82 0.74
H 2.08 0.85 0.43

Structure: N#CCC(=O)N[C@@H](N)[C@@H]1OCC[C@@H](O)S1

28
C8H13N3O3S
C -1.01 0.53 -0.12
H -0.86 -0.37 -3.30
H -0.08 2.47 2.31
H -0.02 0.09 3.04
C -0.97 0.57 2.81
C -0.39 0.38 -1.50
C 3.20 -0.75 -2.13
H 1.27 -0.42 -0.41
S -1.20 -1.11 0.66
C -1.90 -0.46 2.22
N 0.95 -0.19 -1.34
N -1.27 -0.34 -2.37
C 3.49 -1.09 -0.74
H -1.40 -1.29 -2.05
C -0.77 1.75 1.87
O -2.06 -1.50 3.14
H 3.90 0.00 -2.49
H -0.27 1.38 -1.91
O -0.19 1.37 0.63
N 3.67 -1.33 0.37
H -2.87 -0.00 1.98
H -1.40 0.93 3.75
H -2.01 0.97 -0.24
O 1.49 0.15 -3.51
H -2.69 -2.14 2.79
H -1.72 2.25 1.68
C 1.79 -0.21 -2.38
H 3.33 -1.64 -2.76

Structure: N#CCC(=O)N[C@@H](N)[C@@H]1OCC[C@H](O)S1

28
C8H13N3O3S
C -1.21 0.95 0.09
H -3.24 -2.45 2.00
C 1.68 -0.47 -2.46
H 1.84 -1.40 -3.02
C -1.24 -2.42 2.62
C -2.52 -1.76 2.44
H 0.19 1.73 -1.33
N -1.21 2.21 0.79
H -0.48 -0.77 1.14
H -2.92 -1.45 3.41
H 2.68 -1.27 -0.75
C 0.07 0.83 -0.72
O -3.49 0.16 1.42
O 1.13 0.73 0.20
H 3.13 0.87 0.38
C -2.48 -0.51 1.55
O 1.84 0.66 -3.30
H -2.06 0.94 -0.59
C 2.41 0.83 -0.43
S -0.02 -0.62 -1.82
H 1.13 0.66 -3.94
N -1.32 -0.23 0.94
N -0.19 -2.91 2.72
H 3.68 -0.23 -1.78
H -2.08 2.30 1.30
H -0.45 2.23 1.45
H 2.45 1.76 -1.00
C 2.69 -0.35 -1.34

Structure: N#CCC(=O)N[C@@H](N)[C@H]1OCC[C@H](O)S1

40
C11H18BN5O4S
N -2.59 5.62 2.07
C 0.25 2.19 0.75
H 2.64 -3.45 -1.33
H -0.82 -1.02 -1.55
C 0.08 -0.56 -1.94
H 1.43 -4.88 0.29
O -3.39 2.02 -1.24
H 0.04 -0.58 -3.03
S -0.92 5.64 1.96
H 1.10 1.37 -1.74
C 1.55 -3.54 1.96
O -2.48 0.86 -3.09
H -3.39 0.88 -3.38
B -2.32 1.51 -1.90
H 3.07 -4.63 0.86
N -2.18 3.92 0.69
H -0.50 -3.44 1.30
C -0.45 1.23 -0.15
H -0.94 0.41 0.37
H 3.06 -2.31 -0.05
C 0.27 3.66 0.33
H 2.28 -2.87 2.42
O 1.24 -1.27 -1.52
H 1.11 -1.03 0.99
C 0.27 -2.76 1.66
O 0.77 1.82 1.78
N -3.08 4.68 1.36
H -0.11 -2.28 2.56
C 2.31 -3.03 -0.38
C -0.94 4.32 0.91
H 1.17 4.12 0.72
H 0.22 3.73 -0.75
C 2.12 -4.13 0.67
H -3.12 2.58 -0.50
H 1.34 -4.34 2.68
C 1.00 -2.29 -0.58
C 0.17 0.87 -1.47
H 0.24 -2.98 -0.97
N 0.46 -1.73 0.64
N -0.98 1.71 -1.40

Structure: O=C(Cc1nnns1)[C@@H]1[C@@H](CO[C@H]2CCCCN2)[N@@]1B(O)O

26
C10H9NO5S
S -2.15 -2.24 1.47
C -0.20 2.64 -0.56
O -1.72 -0.82 1.55
C -1.58 -2.83 -0.20
O 2.66 4.71 -0.87
H -1.82 -0.93 -1.16
C 1.14 3.00 -0.66
H -1.16 -4.29 2.10
H -1.20 -3.10 3.44
C 2.16 2.06 -0.65
N 1.48 4.42 -0.76
C -0.98 -3.25 2.39
H 0.03 -2.94 2.14
C 0.49 0.33 -0.48
O 0.56 5.23 -0.75
H 3.19 2.40 -0.72
H -0.96 3.41 -0.55
C 1.83 0.72 -0.54
C -1.05 -1.69 -1.03
H -0.78 -2.09 -2.01
O -1.69 -3.97 -0.52
H 2.60 -0.04 -0.52
C 0.21 -1.13 -0.38
H -1.55 1.00 -0.37
C -0.52 1.29 -0.48
O 1.00 -1.89 0.12

Structure: C[S@@](=O)C(=O)CC(=O)c1ccc([N+](=O)[O-])cc1